Effects of one substituent, computed (isolated molecules, 298.15 K, ±0.6 kcal/mol):

**Addition of hydrogen cyanide to the carbonyl group with C#N**

substituent	molecule	product	reaction enthalpy (kcal/mol)
carboxy	COCC(C=O)CC(=O)O	COCC(CC(=O)O)C(O)C#N	-14.9
methoxymethyl	COCCC(C=O)COC	COCCC(COC)C(O)C#N	-16.1
ethynyl	C#CCC(C=O)COC	C#CCC(COC)C(O)C#N	-15.8
phenyl	COCC(C=O)Cc1ccccc1	COCC(Cc1ccccc1)C(O)C#N	-16.1
H	COCC(C)C=O	COCC(C)C(O)C#N	-17.2
4-fluorophenyl	COCC(C=O)Cc1ccc(F)cc1	COCC(Cc1ccc(F)cc1)C(O)C#N	-16.4

**Deprotonation enthalpy**

substituent	molecule	product	deprotonation enthalpy (kcal/mol)
chloromethyl	CP(C)CC(=O)NCCCl	CP(C)[CH-]C(=O)NCCCl	359.1
H	CNC(=O)CP(C)C	CNC(=O)[CH-]P(C)C	363.2
cyclobutyl	CP(C)CC(=O)NCC1CCC1	CP(C)[CH-]C(=O)NCC1CCC1	362.0
allyl	C=CCCNC(=O)CP(C)C	C=CCCNC(=O)[CH-]P(C)C	361.1
2-hydroxyethyl	CP(C)CC(=O)NCCCO	CP(C)[CH-]C(=O)NCCCO	360.3
benzyl	CP(C)CC(=O)NCCc1ccccc1	CP(C)[CH-]C(=O)NCCc1ccccc1	361.3